Isomers (calculated, isolated molecules, 298.15 K, machine-learned potential, ±0.013 eV)

C16H25NO5S:

isomer: relative enthalpy (eV)
- C#C[C@@H]1COC[C@H]1S(=O)(=O)N(C(=O)O)[C@@H]1CCCC[C@@H](C)CC1: 0.000
- C#C[C@@H]1COC[C@@H]1S(=O)(=O)N(C(=O)O)[C@H]1CCCC[C@H](C)CC1: 0.136
- C#C[C@@H]1COC[C@@H]1S(=O)(=O)N(C(=O)O)[C@@H]1CCCC[C@@H](C)CC1: 0.185
- C#C[C@@H]1COC[C@@H]1S(=O)(=O)N(C(=O)O)[C@H]1CCCC[C@@H](C)CC1: 0.191

C13H20N2S2:

- CS[C@@H]1CCCCC[C@H]1SCc1ccncn1: 0.000
- CS[C@@H]1CCCCC[C@@H]1SCc1ccncn1: 0.031